## Conformers of CN(C)c1cc2c(cc1NN)COCC2 (calculated, isolated molecules, atoms numbered as in the SMILES, hydrogens last, from a machine-learned potential, ±0.4 kJ/mol)

conformer: shape | energy above the lowest (kJ/mol)
1: C1-N2-C4-C5 106°; C8-C9-N10-N11 24°; C9-N10-N11-H25 -85° | 0.00
2: C1-N2-C4-C5 -104°; C8-C9-N10-N11 -23°; C9-N10-N11-H25 -89° | 3.82
3: C1-N2-C4-C5 -49°; C8-C9-N10-N11 -30°; C9-N10-N11-H25 -33° | 10.31